Calculated proton affinities (isolated molecules, 298.15 K, ±2 kJ/mol)

CC(CN)CCC=O:

ion formed: atom | proton affinity (kJ/mol)
CC(C[NH3+])CCC=O: N | 971.7

CCCP(=O)(OC)OC:

CCCP(=[OH+])(OC)OC: O | 902.5
CCCP(=O)(OC)[OH+]C: O | 780.2

COC1=NOCC1:

COC1=[NH+]OCC1: N | 885.1
COC1=N[OH+]CC1: O | 805.3
C[OH+]C1=NOCC1: O | 721.5

FC(F)(F)OC=CCS:

FC(F)(F)OC=CC[SH2+]: S | 774.5
FC(F)(F)[OH+]C=CCS: O | 672.6

CON=CC1CCCC1:

CO[NH+]=CC1CCCC1: N | 887.9
C[OH+]N=CC1CCCC1: O | 803.7